Geometry, computed (gas phase, Å, at the energy minimum)

33
C11H18BrN2P
C -1.104 1.852 -1.226
H -1.671 -1.466 1.618
C 1.450 -1.136 -1.225
P -1.011 0.056 -1.694
C 2.585 -1.468 -0.485
H -1.297 2.013 2.529
H 0.262 1.394 3.093
H 3.417 -1.944 -0.988
H 0.901 2.136 -0.971
H -2.805 -0.055 0.011
C 2.670 -1.193 0.871
C 1.452 -1.457 -2.698
H -1.890 2.294 -1.840
C -2.572 -0.549 -0.930
H -3.378 -0.364 -1.639
C -1.492 -0.558 2.179
H 0.366 2.612 -2.423
H 1.635 -0.400 2.578
N 0.131 2.600 -1.439
Br -0.777 -1.294 3.961
H 3.559 -1.455 1.426
C 0.355 -0.512 -0.585
H 2.358 -2.003 -2.954
C -0.359 1.560 2.209
H 0.592 -2.061 -2.979
H 0.149 2.246 1.535
H 1.410 -0.554 -3.306
N -0.654 0.322 1.503
C 0.449 -0.271 0.799
H -1.413 1.954 -0.187
H -2.514 -1.626 -0.772
C 1.598 -0.596 1.516
H -2.406 -0.079 2.511

Structure: Cc1cccc(N(C)CBr)c1[P@@](C)CN

27
C9H13F3O2
O 1.223 -1.782 0.936
C -0.359 -0.161 0.129
H -0.820 -0.328 1.109
H 1.112 2.771 0.816
F 2.350 -3.551 1.433
C -2.383 1.430 -1.041
H 1.932 0.330 2.060
H -0.723 -0.683 -1.918
C -2.560 -0.080 -0.946
H 0.131 1.849 1.952
C 0.677 1.794 1.011
H -1.947 1.692 -2.014
H 1.558 -0.619 -0.735
C 1.727 0.658 1.044
H -3.181 -0.414 -1.779
O -1.552 1.949 -0.007
H -1.340 -1.872 -0.774
H 0.154 1.544 -1.064
H 2.674 0.961 0.603
F 2.376 -2.885 -0.616
H -3.095 -0.313 -0.024
H -3.337 1.942 -0.944
F 3.450 -1.780 0.875
C 2.326 -2.479 0.661
C -0.285 1.344 -0.072
C 1.104 -0.516 0.252
C -1.211 -0.803 -0.946

Structure: FC(F)(F)O[C@@H]1CC[C@@H]2OCCC[C@H]21

21
C5H12O3S
S 0.404 0.719 -1.791
H 0.016 -1.631 -1.680
C 1.014 0.038 1.188
H -0.386 -0.306 -3.824
H 0.398 1.144 3.461
C 0.905 -1.106 0.197
H 0.166 2.331 2.155
H -1.708 0.453 -2.899
H 1.651 -0.278 2.020
C -0.676 0.553 -3.223
H -1.455 -0.175 0.191
H 1.898 -1.274 -0.221
O 0.521 -2.305 0.835
C -0.063 -0.821 -0.956
H -0.567 1.458 -3.815
O -1.401 -0.834 -0.514
H -0.435 -2.264 0.938
H 1.469 0.914 0.709
O -0.277 0.368 1.668
H -1.244 1.596 2.952
C -0.230 1.419 2.609

Structure: COC[C@@H](O)[C@@H](O)SC

21
C5H12O3S
H 0.017 2.383 -0.738
H -0.983 0.906 1.095
H 0.049 -1.657 -0.369
H 3.354 -0.751 -0.364
H -2.493 0.797 0.171
H -3.198 -0.917 1.759
H 3.980 0.638 0.548
H -1.265 0.160 -1.850
O -0.680 2.011 -1.291
H -2.171 -2.362 1.889
C 0.682 0.021 -1.025
C -1.485 0.385 0.270
H -1.628 -0.820 2.592
H 3.484 0.849 -1.143
C 3.273 0.322 -0.215
O 0.679 -1.376 -1.046
C -0.724 0.624 -1.026
H 1.193 0.350 -1.930
S 1.621 0.725 0.379
C -2.169 -1.284 1.763
O -1.536 -1.004 0.531

Structure: COC[C@@H](O)[C@H](O)SC